Geometry and vibrations, computed (gas phase, Å, at the energy minimum)

O=CC[C@@H](CCF)c1ccc(F)cc1, C11H12F2O:

26
O=CC[C@@H](CCF)c1ccc(F)cc1 C11H12F2O
F 2.994 0.280 -0.787
C 0.824 1.117 -1.259
H 1.195 -1.934 0.871
C -1.371 0.434 2.521
O 0.191 -0.810 -3.728
H -1.732 -1.223 -1.397
H -1.794 0.491 -1.691
C -0.895 -0.646 -3.227
C 0.128 -0.209 -0.929
H 1.034 1.157 -2.328
F -0.967 -0.626 4.576
C -1.098 0.528 1.162
C -0.178 -0.325 0.546
C -1.136 -0.381 -1.766
H -1.612 1.281 0.579
H 0.815 -1.013 -1.197
C -0.708 -0.528 3.261
H -1.809 -0.704 -3.847
H 2.596 2.247 -0.771
H -2.082 1.087 3.005
H 0.161 1.953 -1.015
H 0.711 -2.123 3.308
H 1.943 1.297 0.583
C 0.211 -1.388 2.694
C 2.110 1.313 -0.494
C 0.470 -1.276 1.331

Vibrational wavenumbers, cm⁻¹: 32, 44, 60, 75, 102, 150, 176, 194, 202, 240, 318, 385, 414, 423, 430, 510, 527, 559, 642, 663, 706, 739, 785, 832, 833, 850, 890, 896, 925, 960, 977, 996, 1034, 1071, 1088, 1112, 1123, 1136, 1178, 1212, 1224, 1249, 1266, 1287, 1301, 1322, 1337, 1363, 1388, 1405, 1419, 1430, 1450, 1456, 1476, 1522, 1553, 1643, 1658, 1782, 2922, 3018, 3027, 3052, 3060, 3077, 3099, 3117, 3175, 3184, 3214, 3216
Zero-point energy: 130.4 kcal/mol
Entropy at 298.15 K (vibrations below 60 cm^-1 counted as 60): 486.2 J/(mol K)
Rotational constants (GHz): 1.137, 0.374, 0.323

c1ncc(Sc2cc3cnncc3[nH]2)cn1, C10H7N5S:

23
c1ncc(Sc2cc3cnncc3[nH]2)cn1 C10H7N5S
C -1.955 -1.034 -0.898
H -0.249 -0.543 1.911
H -0.342 2.705 -0.758
C -0.810 -1.198 -1.673
C -0.696 0.936 0.463
C 2.433 2.778 0.661
C 1.264 0.902 1.529
H -0.039 -0.438 -1.696
N -2.698 -3.165 -1.667
N 3.452 1.438 2.256
N -0.607 -2.290 -2.407
H -1.409 -4.099 -2.971
N 3.477 2.504 1.424
S -2.309 0.413 0.058
H -3.789 -2.024 -0.338
H 2.454 -0.177 3.007
H 2.540 3.648 0.027
C 0.009 2.013 -0.014
C -2.881 -2.073 -0.926
C 1.265 2.001 0.665
C -1.567 -3.214 -2.370
N 0.064 0.263 1.401
C 2.391 0.654 2.317

Vibrational wavenumbers, cm⁻¹: 16, 31, 38, 131, 169, 215, 226, 251, 311, 403, 408, 431, 435, 443, 451, 486, 612, 629, 631, 639, 668, 735, 760, 783, 828, 832, 904, 919, 932, 949, 964, 988, 996, 1008, 1044, 1102, 1121, 1177, 1188, 1209, 1213, 1238, 1263, 1307, 1326, 1371, 1386, 1440, 1452, 1456, 1491, 1525, 1589, 1599, 1601, 1638, 3168, 3172, 3183, 3186, 3201, 3264, 3667
Zero-point energy: 102.6 kcal/mol
Entropy at 298.15 K (vibrations below 60 cm^-1 counted as 60): 465.2 J/(mol K)
Rotational constants (GHz): 1.226, 0.250, 0.233